Relaxed molecules, calculated positions (Å). Atoms in no particular order

{"atoms": ["C", "H", "C", "C", "H", "H", "C", "C", "H", "C", "O", "H", "C", "H", "O", "C", "H", "H", "C", "F", "H"],
 "positions": [[0.56, 0.21, -0.15], [-1.77, -1.14, 0.79], [0.7, -0.8, -1.09], [-0.19, 0.64, -2.77], [-0.72, 2.62, -2.18], [0.43, -1.37, -3.16], [-0.33, 1.67, -1.85], [-1.24, -1.44, 1.69], [-0.65, -2.32, 1.44], [-0.34, -0.31, 2.12], [1.6, 1.05, 1.86], [1.11, 1.28, 2.66], [0.32, -0.6, -2.41], [-0.03, 2.24, 0.19], [-0.58, 0.38, 3.09], [0.92, -0.04, 1.3], [1.53, -0.94, 1.36], [-1.95, -1.66, 2.48], [0.05, 1.44, -0.54], [-0.55, 0.85, -4.04], [1.12, -1.76, -0.8]]}

Bonds of each atom but hydrogen, with their lengths:
C1: C3 1.39, C16 1.51, C19 1.39
C3: C1 1.39, C13 1.39, H21 1.09
C4: C7 1.39, C13 1.39, F20 1.34
C7: C4 1.39, H5 1.08, C19 1.38
C8: H2 1.09, H9 1.09, C10 1.51, H18 1.08
C10: C8 1.51, O15 1.21, C16 1.53
O11: H12 0.97, C16 1.40
C13: C3 1.39, C4 1.39, H6 1.08
O15: C10 1.21
C16: C1 1.51, C10 1.53, O11 1.40, H17 1.09
C19: C1 1.39, C7 1.38, H14 1.09
F20: C4 1.34

Double bond: C10=O15
Aromatic bonds: C1:C3, C1:C19, C3:C13, C4:C7, C4:C13, C7:C19

SMILES: CC(=O)[C@H](O)c1ccc(F)cc1

Atoms in the order of the SMILES: C8, C10, O15, C16, O11, C1, C3, C13, C4, F20, C7, C19

{"atoms": ["O", "H", "H", "O", "S", "C", "H", "H", "O", "C", "O", "C", "H", "H", "C", "H", "O", "C", "H", "H", "H", "C", "H", "H"],
 "positions": [[0.53, -3.5, -0.45], [1.58, 0.59, 1.13], [-2.02, -0.38, 0.83], [0.33, -1.65, 1.14], [-0.3, -3.04, 0.82], [1.06, 1.51, -0.74], [-1.7, 1.14, -1.11], [-2.2, 2.07, 0.3], [-1.62, -2.9, 0.36], [1.28, 0.28, 0.13], [0.84, 1.03, -2.06], [-1.14, 0.25, 0.77], [-0.88, 0.57, 1.79], [-0.3, 3.17, -0.91], [-1.39, 1.47, -0.11], [1.37, -3.87, -0.14], [0.05, -3.87, 1.91], [-0.13, 2.32, -0.24], [0.13, 2.74, 0.74], [0.67, 1.78, -2.63], [2.09, -0.32, -0.3], [0.02, -0.55, 0.22], [1.96, 2.12, -0.71], [-0.23, -0.97, -0.75]]}

Bonds of each atom but hydrogen, with their lengths:
O1: S5 1.59, H16 0.97
O4: S5 1.56, C22 1.47
S5: O1 1.59, O4 1.56, O9 1.40, O17 1.41
C6: C10 1.52, O11 1.42, C18 1.52, H23 1.09
O9: S5 1.40
C10: H2 1.09, C6 1.52, H21 1.10, C22 1.51
O11: C6 1.42, H20 0.96
C12: H3 1.08, H13 1.10, C15 1.52, C22 1.51
C15: H7 1.10, H8 1.09, C12 1.52, C18 1.53
O17: S5 1.41
C18: C6 1.52, H14 1.10, C15 1.53, H19 1.10
C22: O4 1.47, C10 1.51, C12 1.51, H24 1.09

Double bonds: S5=O9, S5=O17

SMILES: O=S(=O)(O)O[C@H]1CCC[C@H](O)C1

Atoms in the order of the SMILES: O9, S5, O17, O1, O4, C22, C12, C15, C18, C6, O11, C10

{"atoms": ["H", "C", "O", "H", "H", "S", "C", "C", "H", "H", "O", "H", "C", "O", "H", "H", "C", "H", "H", "C", "O", "O", "C", "H", "H", "H", "H"],
 "positions": [[2.61, 0.58, 0.48], [0.36, 1.37, -0.79], [-0.87, -2.11, -0.75], [1.01, -3.33, 0.68], [0.88, 2.32, -0.92], [-1.32, 1.6, -1.34], [0.53, 0.9, 0.65], [1.78, -1.37, 0.39], [-1.94, 2.64, 0.67], [0.84, -1.71, -1.26], [-2.06, 0.41, -1.01], [2.76, -1.75, 0.67], [0.75, -2.32, 1.01], [1.72, -1.38, -1.02], [-2.98, 3.06, -0.74], [-1.47, -1.39, -1.0], [-1.96, 2.92, -0.38], [0.8, 0.65, -1.49], [-1.04, -1.09, 1.05], [-0.7, -2.06, 0.67], [-0.25, 1.23, 1.51], [-1.24, 2.02, -2.71], [1.75, 0.07, 0.94], [-1.37, 3.82, -0.57], [0.86, -2.3, 2.1], [-1.33, -2.83, 1.13], [1.89, 0.05, 2.02]]}

Bonds of each atom but hydrogen, with their lengths:
C2: H5 1.09, S6 1.78, C7 1.52, H18 1.10
O3: H16 0.97, C20 1.43
S6: C2 1.78, O11 1.44, C17 1.75, O22 1.44
C7: C2 1.52, O21 1.21, C23 1.50
C8: H12 1.09, C13 1.53, O14 1.41, C23 1.54
O11: S6 1.44
C13: H4 1.09, C8 1.53, C20 1.51, H25 1.10
O14: C8 1.41, H10 0.97
C17: S6 1.75, H9 1.09, H15 1.09, H24 1.09
C20: O3 1.43, C13 1.51, H19 1.10, H26 1.10
O21: C7 1.21
O22: S6 1.44
C23: H1 1.10, C7 1.50, C8 1.54, H27 1.09

Double bonds: S6=O11, S6=O22, C7=O21

SMILES: CS(=O)(=O)CC(=O)C[C@H](O)CCO

Atoms in the order of the SMILES: C17, S6, O11, O22, C2, C7, O21, C23, C8, O14, C13, C20, O3

{"atoms": ["H", "N", "C", "C", "H", "S", "C", "H", "H", "H", "C", "C", "H", "H", "C", "O", "H", "H", "H", "H", "C", "H", "O", "H", "H", "H", "C"],
 "positions": [[-1.55, -0.93, 2.99], [0.56, 0.87, 1.18], [-0.53, 1.11, -2.46], [-1.32, -0.5, 2.02], [1.34, 0.94, -1.47], [-1.62, -1.74, 0.74], [0.13, -0.06, 2.06], [-0.67, -3.9, 0.69], [-1.01, -3.41, 2.36], [-1.24, 1.12, 0.15], [-0.61, -3.08, 1.41], [-0.19, 1.33, 0.02], [0.87, 0.57, -3.99], [2.08, 2.24, 0.81], [1.96, 1.24, 1.23], [-1.43, 1.92, -2.35], [-0.78, 0.92, -4.57], [0.42, -2.77, 1.53], [-0.41, -0.6, -3.72], [-0.09, 2.42, -0.05], [0.29, 0.69, -1.27], [2.59, 0.54, 0.68], [0.88, -0.56, 2.89], [0.25, -0.4, -1.18], [-2.01, 0.32, 1.82], [2.29, 1.23, 2.27], [-0.19, 0.47, -3.78]]}

Bonds of each atom but hydrogen, with their lengths:
N2: C7 1.35, C12 1.46, C15 1.45
C3: O16 1.22, C21 1.50, C27 1.51
C4: H1 1.09, S6 1.81, C7 1.52, H25 1.09
S6: C4 1.81, C11 1.81
C7: N2 1.35, C4 1.52, O23 1.23
C11: S6 1.81, H8 1.09, H9 1.08, H18 1.08
C12: N2 1.46, H10 1.08, H20 1.10, C21 1.52
C15: N2 1.45, H14 1.09, H22 1.09, H26 1.09
O16: C3 1.22
C21: C3 1.50, H5 1.10, C12 1.52, H24 1.09
O23: C7 1.23
C27: C3 1.51, H13 1.09, H17 1.08, H19 1.09

Double bonds: C3=O16, C7=O23

SMILES: CSCC(=O)N(C)CCC(C)=O

Atoms in the order of the SMILES: C11, S6, C4, C7, O23, N2, C15, C12, C21, C3, C27, O16

{"atoms": ["C", "C", "H", "H", "H", "C", "C", "C", "H", "H", "C", "H", "H", "H", "H", "C", "H"],
 "positions": [[1.77, -1.27, 0.25], [-1.55, 2.52, -1.29], [-2.42, 2.67, -1.93], [-0.74, 2.13, -1.89], [-2.67, 1.87, 0.53], [0.6, -0.84, 1.08], [-1.88, 1.58, -0.16], [-1.27, 0.44, 0.05], [-1.26, 3.5, -0.9], [0.81, 0.12, 1.56], [2.41, -2.43, 0.4], [2.13, -3.13, 1.17], [2.07, -0.59, -0.53], [0.43, -1.58, 1.87], [3.25, -2.69, -0.24], [-0.65, -0.7, 0.25], [-1.03, -1.6, -0.22]]}

Bonds of each atom but hydrogen, with their lengths:
C1: C6 1.50, C11 1.33, H13 1.08
C2: H3 1.09, H4 1.08, C7 1.51, H9 1.09
C6: C1 1.50, H10 1.09, H14 1.10, C16 1.51
C7: C2 1.51, H5 1.09, C8 1.31
C8: C7 1.31, C16 1.31
C11: C1 1.33, H12 1.08, H15 1.09
C16: C6 1.51, C8 1.31, H17 1.08

Double bonds: C1=C11, C7=C8, C8=C16

SMILES: C=CCC=C=CC

Atoms in the order of the SMILES: C11, C1, C6, C16, C8, C7, C2

{"atoms": ["H", "O", "C", "H", "C", "O", "C", "H", "O", "C", "C", "H", "C", "C", "O", "H", "C", "N", "H", "H", "H", "H", "C", "H", "H"],
 "positions": [[-0.76, 1.39, 0.86], [1.78, 1.04, 2.03], [0.39, -1.85, 1.24], [-2.22, 1.99, -3.34], [-1.33, 1.07, -1.55], [-1.35, 2.49, -1.47], [-1.3, 1.88, -2.77], [-0.37, 2.0, -3.3], [1.31, -1.82, 0.45], [0.13, -3.04, 2.12], [-0.13, 0.54, 0.59], [2.88, 1.61, -0.29], [-0.55, -0.67, 1.41], [1.29, 0.97, 0.93], [1.6, 1.12, -2.51], [-2.28, 0.61, -1.28], [1.2, 0.98, -1.39], [1.92, 1.29, -0.25], [0.38, -2.78, 3.15], [0.74, -3.88, 1.8], [-1.56, -0.99, 1.14], [-0.12, -0.65, -1.23], [-0.14, 0.4, -0.94], [-0.93, -3.31, 2.11], [-0.58, -0.41, 2.47]]}

Bonds of each atom but hydrogen, with their lengths:
O2: C14 1.21
C3: O9 1.21, C10 1.50, C13 1.52
C5: O6 1.42, C7 1.46, H16 1.09, C23 1.50
O6: C5 1.42, C7 1.44
C7: H4 1.09, C5 1.46, O6 1.44, H8 1.08
O9: C3 1.21
C10: C3 1.50, H19 1.09, H20 1.09, H24 1.09
C11: H1 1.09, C13 1.52, C14 1.52, C23 1.54
C13: C3 1.52, C11 1.52, H21 1.09, H25 1.09
C14: O2 1.21, C11 1.52, N18 1.38
O15: C17 1.20
C17: O15 1.20, N18 1.38, C23 1.53
N18: H12 1.01, C14 1.38, C17 1.38
C23: C5 1.50, C11 1.54, C17 1.53, H22 1.09

Double bonds: O2=C14, C3=O9, O15=C17

SMILES: CC(=O)C[C@H]1C(=O)NC(=O)[C@@H]1[C@@H]1CO1

Atoms in the order of the SMILES: C10, C3, O9, C13, C11, C14, O2, N18, C17, O15, C23, C5, C7, O6